**Conformers of CN[C@H]1[C@H]2CCC[C@@H]2[C@@H]1C(C)=O, calculated (gas phase, atoms numbered as in the SMILES, hydrogens last, machine-learned potential, ±0.1 kcal/mol)**

conformer: shape, relative energy (kcal/mol)
1: C1-N2-C3-C4 81°; C8-C9-C10-C11 86°, 0.00
2: C1-N2-C3-C4 -178°; C8-C9-C10-C11 87°, 0.17